Calculated dissociation curves (gas phase, molecules kept rigid in the shapes that they have in contact, zero with the same shapes far apart, machine-learned potential, ±0.004 eV)

FN1C=CCC1 and C, C···C

| distance (Å) | interaction energy (eV) |
| --- | --- |
| 3.26 | -0.019 |
| 3.46 | -0.056 |
| 3.66 | -0.064 |
| 3.86 | -0.060 |
| 4.06 | -0.051 |
| 4.36 | -0.038 |
| 4.66 | -0.027 |
| 5.16 | -0.014 |
| 5.66 | -0.008 |
| 6.66 | -0.003 |
| 7.66 | -0.001 |
| 9.66 | 0.000 |

C[NH3+] and NN, H···N

| distance (Å) | interaction energy (eV) |
| --- | --- |
| 1.31 | -0.691 |
| 1.51 | -1.108 |
| 1.71 | -1.200 |
| 1.91 | -1.148 |
| 2.11 | -1.042 |
| 2.41 | -0.864 |
| 2.71 | -0.708 |
| 3.21 | -0.516 |
| 3.71 | -0.390 |
| 4.71 | -0.244 |
| 5.71 | -0.166 |
| 7.71 | -0.092 |

O=C1CC[C@@H]1O and NC=O, H···O

| distance (Å) | interaction energy (eV) |
| --- | --- |
| 1.38 | -0.260 |
| 1.58 | -0.601 |
| 1.78 | -0.677 |
| 1.98 | -0.638 |
| 2.18 | -0.557 |
| 2.48 | -0.428 |
| 2.78 | -0.321 |
| 3.28 | -0.198 |
| 3.78 | -0.128 |
| 4.78 | -0.060 |
| 5.78 | -0.032 |
| 7.78 | -0.013 |